## Computed conformers of C=CCCC(=O)O[C@@H](C)C[S@@](C)=O (gas phase, atoms numbered as in the SMILES, hydrogens last, machine-learned potential, ±0.4 kJ/mol)

conformer	shape	energy above the lowest (kJ/mol)
1	C1-C2-C3-C4 -5°; C2-C3-C4-C5 -63°; C3-C4-C5-O6 130°; C4-C5-O7-C8 177°; C5-O7-C8-C9 160°	0.00
2	C1-C2-C3-C4 -117°; C2-C3-C4-C5 59°; C3-C4-C5-O6 -126°; C4-C5-O7-C8 -179°; C5-O7-C8-C9 140°	1.63
3	C1-C2-C3-C4 0°; C2-C3-C4-C5 -179°; C3-C4-C5-O6 5°; C4-C5-O7-C8 179°; C5-O7-C8-C9 142°	2.25
4	C1-C2-C3-C4 -120°; C2-C3-C4-C5 -177°; C3-C4-C5-O6 -3°; C4-C5-O7-C8 179°; C5-O7-C8-C9 165°	3.51
5	C1-C2-C3-C4 118°; C2-C3-C4-C5 177°; C3-C4-C5-O6 -96°; C4-C5-O7-C8 -176°; C5-O7-C8-C9 160°	3.67